## Conformers (computed, gas phase, atoms numbered as in the SMILES, hydrogens last, ±0.1 kcal/mol)

### C=C(C)[C@@H]1O[C@@H]1O

conformer  shape                                ΔE (kcal/mol)
1          C1-C2-C4-O5 0°; O5-C6-O7-H15 -53°    0.00
2          C1-C2-C4-O5 127°; O5-C6-O7-H15 -58°  2.09

### C=C(C)[C@@H]1O[C@H]1O

conformer  shape                                ΔE (kcal/mol)
1          C1-C2-C4-O5 0°; O5-C6-O7-H15 35°     0.00
2          C1-C2-C4-O5 0°; O5-C6-O7-H15 -84°    0.53
3          C1-C2-C4-O5 113°; O5-C6-O7-H15 -84°  2.07